## Conformers of CCc1ccc(B(O)O)cc1C(=O)Nc1ccc(B(O)O)cc1, calculated (gas phase, atoms numbered as in the SMILES, hydrogens last, machine-learned potential, ±0.1 kcal/mol)

conformer	shape	relative energy (kcal/mol)
1	C1-C2-C3-C4 -107°; C5-C6-B7-O8 173°; C6-B7-O8-H31 179°; C6-B7-O9-H32 -2°; C10-C11-C12-O13 -132°	0.00
2	C1-C2-C3-C4 -107°; C5-C6-B7-O8 -2°; C6-B7-O8-H31 179°; C6-B7-O9-H32 179°; C10-C11-C12-O13 -134°	1.91
3	C1-C2-C3-C4 9°; C5-C6-B7-O8 -28°; C6-B7-O8-H31 -5°; C6-B7-O9-H32 -6°; C10-C11-C12-O13 131°	2.27
4	C1-C2-C3-C4 -112°; C5-C6-B7-O8 -180°; C6-B7-O8-H31 180°; C6-B7-O9-H32 180°; C10-C11-C12-O13 54°	3.76
5	C1-C2-C3-C4 104°; C5-C6-B7-O8 156°; C6-B7-O8-H31 -4°; C6-B7-O9-H32 -6°; C10-C11-C12-O13 -60°	5.72